Computed proton affinities of O=C(O)CC=NC(=O)Cc1ccccc1 (gas phase, 298.15 K, from a machine-learned potential, ±3 kJ/mol)

| ion formed | atom | proton affinity (kJ/mol) |
| --- | --- | --- |
| O=C(O)CC=[NH+]C(=O)Cc1ccccc1 | N | 926 |
| O=C(O)CC=NC(=[OH+])Cc1ccccc1 | O | 872 |